## Computed geometry and vibrations (isolated molecules, Å, at the energy minimum)

### CC(=O)N[C@@H]1CC(=O)N(C(C)(C)C)C1, C10H18N2O2

Frequencies (harmonic, cm-1): 32, 44, 55, 60, 89, 126, 186, 192, 221, 236, 270, 304, 321, 328, 333, 361, 365, 418, 421, 443, 472, 526, 592, 606, 614, 652, 709, 805, 840, 898, 920, 940, 949, 965, 967, 1003, 1012, 1033, 1057, 1060, 1060, 1087, 1120, 1192, 1198, 1247, 1264, 1271, 1279, 1282, 1300, 1322, 1335, 1391, 1398, 1402, 1410, 1429, 1436, 1473, 1479, 1480, 1495, 1497, 1500, 1505, 1515, 1530, 1534, 1546, 1742, 1756, 3009, 3034, 3038, 3042, 3057, 3069, 3106, 3110, 3110, 3120, 3125, 3127, 3138, 3138, 3150, 3154, 3160, 3649
Zero-point energy: 731 kJ/mol
Entropy at 298.15 K (vibrations below 60 cm^-1 counted as 60): 517.1 J/(mol K)
Rotational constants (GHz): 1.127, 0.436, 0.386

32
CC(=O)N[C@@H]1CC(=O)N(C(C)(C)C)C1 C10H18N2O2
H -2.691 0.938 0.274
C -2.360 0.189 0.992
O -0.173 -0.943 -3.456
C -0.650 -0.531 2.635
H 1.858 -3.253 -2.308
H 2.189 2.185 -0.602
H -0.674 1.797 -1.051
C -0.293 0.791 -0.847
H -3.107 0.130 1.783
N 0.015 0.610 0.568
C 1.323 0.886 0.838
C 2.036 1.111 -0.487
H -1.899 1.891 3.068
C -1.124 1.915 2.301
H 0.123 -3.539 -2.531
H 3.013 0.633 -0.497
H -2.317 -0.780 0.495
C -1.020 0.551 1.622
C 1.063 0.585 -1.529
H 1.962 -1.315 -1.182
H -0.565 -1.496 2.136
H 0.291 -0.301 3.124
O 1.844 0.968 1.936
H 1.131 -3.187 -3.929
H 1.100 1.111 -2.479
H -1.019 0.069 -1.207
N 1.319 -0.821 -1.774
H -1.390 2.683 1.573
C 0.650 -1.495 -2.745
H -1.436 -0.602 3.387
H -0.178 2.180 2.767
C 0.978 -2.961 -2.877

### CC(=O)N[C@@H]1CC(=O)N(C(F)(F)F)C1, C7H9F3N2O2

Frequencies (harmonic, cm-1): 27, 33, 46, 58, 79, 104, 175, 188, 195, 312, 319, 346, 382, 420, 429, 475, 527, 562, 600, 612, 627, 648, 704, 755, 812, 894, 917, 962, 985, 1012, 1028, 1061, 1082, 1123, 1153, 1201, 1218, 1237, 1248, 1280, 1284, 1314, 1332, 1345, 1393, 1410, 1415, 1469, 1479, 1495, 1532, 1543, 1746, 1820, 3048, 3059, 3074, 3120, 3136, 3141, 3155, 3168, 3652
Zero-point energy: 448 kJ/mol
Entropy at 298.15 K (vibrations below 60 cm^-1 counted as 60): 493.2 J/(mol K)
Rotational constants (GHz): 1.171, 0.425, 0.375

23
CC(=O)N[C@@H]1CC(=O)N(C(F)(F)F)C1 C7H9F3N2O2
N -0.236 0.707 1.132
C -1.188 1.188 -1.056
C 0.918 0.059 -0.944
F -0.723 -2.972 -1.912
C 0.728 0.703 2.094
C 0.309 0.202 3.451
F 1.366 -2.505 -1.658
C -1.333 -0.198 -1.657
H 0.650 0.910 4.202
H 0.623 2.061 -0.172
H -2.081 1.472 -0.504
H 1.593 -0.449 -0.266
H 1.491 0.503 -1.760
H 0.807 -0.747 3.636
O -2.294 -0.656 -2.218
C 0.081 1.121 -0.219
H -0.766 0.064 3.541
H -1.149 0.347 1.343
C 0.200 -2.047 -2.114
N -0.117 -0.842 -1.452
O 1.862 1.078 1.852
F 0.329 -1.886 -3.436
H -1.072 1.888 -1.884

### CC(=O)N[C@@H]1CC(=O)N(C=O)C1, C7H10N2O3

Frequencies (harmonic, cm-1): 40, 53, 58, 73, 114, 180, 192, 211, 293, 318, 334, 365, 428, 464, 561, 603, 614, 638, 680, 764, 846, 898, 922, 956, 1010, 1025, 1044, 1045, 1061, 1082, 1121, 1193, 1244, 1272, 1274, 1300, 1319, 1344, 1387, 1392, 1410, 1427, 1468, 1479, 1495, 1523, 1541, 1749, 1764, 1810, 3059, 3065, 3066, 3071, 3118, 3138, 3141, 3156, 3158, 3653
Zero-point energy: 461 kJ/mol
Entropy at 298.15 K (vibrations below 60 cm^-1 counted as 60): 460.2 J/(mol K)
Rotational constants (GHz): 1.446, 0.613, 0.517

22
CC(=O)N[C@@H]1CC(=O)N(C=O)C1 C7H10N2O3
H 1.570 0.326 -0.724
O -0.249 0.595 -2.654
C -0.157 -0.995 -0.433
H -2.417 2.116 -2.699
H -0.206 -2.773 0.801
C -0.973 0.906 -1.725
H -1.608 0.450 0.174
H -2.567 2.156 -0.929
C 0.335 -1.050 1.913
C -1.868 2.118 -1.761
C 1.309 -0.593 -0.210
N 1.374 -0.418 1.236
N -1.004 0.172 -0.578
O 0.169 -1.048 3.107
H -1.569 -1.702 1.116
H -0.253 -1.607 -1.326
C -0.514 -1.728 0.854
H 1.992 -1.380 -0.531
H 2.235 0.321 2.959
C 2.369 0.296 1.873
H -1.242 3.008 -1.741
O 3.274 0.829 1.279

### CC(=O)N[C@@H]1CC(=O)N(CN)C1, C7H13N3O2

Frequencies (harmonic, cm-1): 17, 34, 42, 70, 87, 100, 176, 193, 266, 317, 361, 369, 382, 432, 456, 519, 592, 624, 633, 671, 721, 817, 866, 884, 906, 918, 960, 1010, 1029, 1047, 1061, 1079, 1118, 1127, 1173, 1209, 1247, 1268, 1284, 1305, 1326, 1352, 1389, 1396, 1410, 1420, 1467, 1476, 1480, 1493, 1494, 1530, 1544, 1666, 1742, 1766, 3031, 3058, 3072, 3078, 3106, 3114, 3131, 3141, 3142, 3151, 3508, 3598, 3650
Zero-point energy: 557 kJ/mol
Entropy at 298.15 K (vibrations below 60 cm^-1 counted as 60): 475.6 J/(mol K)
Rotational constants (GHz): 1.438, 0.602, 0.532

25
CC(=O)N[C@@H]1CC(=O)N(CN)C1 C7H13N3O2
C 0.098 1.219 -0.710
C -2.280 -0.750 1.374
O 0.960 -0.445 -2.721
C 1.629 -0.409 -1.702
C 0.021 2.056 0.561
H 1.857 0.397 0.169
N 1.267 0.363 -0.643
H 0.988 2.342 0.968
H 0.140 1.803 -1.626
N -1.449 0.279 0.775
N -1.611 -1.988 1.698
H 3.312 -1.147 -0.534
H -1.047 -0.590 -1.110
H -0.557 2.966 0.395
H -2.011 0.894 -1.164
C -1.192 0.385 -0.649
H 2.694 -2.240 -1.790
H -2.689 -0.333 2.290
H -0.880 -1.816 2.375
H 3.634 -0.828 -2.249
H -3.097 -0.959 0.685
C -0.750 1.168 1.527
C 2.900 -1.203 -1.539
O -0.754 1.234 2.741
H -1.184 -2.400 0.879

### CC(=O)N[C@@H]1CC(=O)N(Cl)C1, C6H9ClN2O2

Frequencies (harmonic, cm-1): 40, 53, 60, 79, 136, 176, 200, 232, 311, 354, 371, 437, 487, 556, 584, 606, 648, 696, 793, 889, 910, 957, 978, 1009, 1027, 1061, 1080, 1123, 1180, 1192, 1244, 1264, 1278, 1298, 1323, 1389, 1396, 1412, 1470, 1479, 1495, 1528, 1543, 1746, 1804, 3039, 3058, 3075, 3123, 3136, 3139, 3144, 3157, 3647
Zero-point energy: 409 kJ/mol
Entropy at 298.15 K (vibrations below 60 cm^-1 counted as 60): 450.0 J/(mol K)
Rotational constants (GHz): 1.716, 0.545, 0.484

20
CC(=O)N[C@@H]1CC(=O)N(Cl)C1 C6H9ClN2O2
O -3.413 -0.703 0.912
C -1.037 -0.736 1.529
H 0.134 -1.289 -0.679
C -0.611 1.408 0.533
H -0.656 2.114 1.366
C -2.308 -0.227 0.864
H -0.920 -1.807 1.384
C 1.783 -0.078 -0.812
H 1.735 -1.743 -2.211
H -1.138 -0.551 2.598
O 2.372 0.886 -0.353
Cl -3.110 1.977 -0.381
C 2.237 -0.790 -2.059
C 0.093 0.101 0.933
H 2.041 -0.146 -2.915
H -0.133 1.883 -0.318
N -1.935 0.914 0.188
H 0.897 0.305 1.635
N 0.661 -0.570 -0.217
H 3.310 -0.947 -1.997

### CC(=O)N[C@@H]1CC(=O)N(F)C1, C6H9FN2O2

Frequencies (harmonic, cm-1): 32, 42, 68, 92, 142, 210, 253, 298, 334, 382, 444, 456, 510, 570, 603, 634, 650, 709, 783, 901, 927, 940, 1008, 1024, 1035, 1060, 1073, 1135, 1184, 1195, 1235, 1246, 1267, 1281, 1333, 1370, 1390, 1410, 1458, 1480, 1495, 1532, 1543, 1750, 1839, 3045, 3059, 3074, 3139, 3140, 3142, 3149, 3154, 3634
Zero-point energy: 412 kJ/mol
Entropy at 298.15 K (vibrations below 60 cm^-1 counted as 60): 435.8 J/(mol K)
Rotational constants (GHz): 2.321, 0.603, 0.566

20
CC(=O)N[C@@H]1CC(=O)N(F)C1 C6H9FN2O2
H 2.446 -1.525 1.550
N 0.480 -0.705 0.162
C -1.921 -0.317 0.119
H 3.240 -2.301 0.163
H 0.529 1.701 -0.865
O 1.845 -0.911 -1.621
C -0.495 1.339 -0.860
H -1.983 -1.230 0.704
O -1.525 3.098 0.518
C 2.789 -1.382 0.527
H 0.429 -0.597 1.161
C -0.602 -0.179 -0.642
H -0.607 -0.723 -1.581
C 1.684 -0.981 -0.416
H -0.965 1.639 -1.797
H -2.782 -0.239 -0.549
F -2.984 1.125 1.669
N -1.814 0.847 0.984
C -1.315 1.947 0.261
H 3.553 -0.607 0.511